Enthalpies of isomers, calculated (gas phase, 298.15 K)

**C8H16N2S (±0.9 kJ/mol)**

{"isomer": "C1CNC[C@@H]2NCC[C@H]2SC1", "enthalpy_above_the_lowest_of_these_kj_per_mol": 3}
{"isomer": "C1CNC[C@@H]2NCC[C@@H]2SC1", "enthalpy_above_the_lowest_of_these_kj_per_mol": 0}

**C10H8F3NO (±1 kJ/mol)**

{"isomer": "CC(=O)/N=C\\c1ccc(C(F)(F)F)cc1", "enthalpy_above_the_lowest_of_these_kj_per_mol": 15}
{"isomer": "CC(=O)/N=C/c1ccc(C(F)(F)F)cc1", "enthalpy_above_the_lowest_of_these_kj_per_mol": 0}

**C7H5N3O (±2 kJ/mol)**

{"isomer": "C#Cc1ccc(C(N)=O)nn1", "enthalpy_above_the_lowest_of_these_kj_per_mol": 140}
{"isomer": "C#Cc1ncc(C(N)=O)cn1", "enthalpy_above_the_lowest_of_these_kj_per_mol": 78}
{"isomer": "C#Cc1ccnc(C(N)=O)n1", "enthalpy_above_the_lowest_of_these_kj_per_mol": 68}
{"isomer": "C#Cc1cnc(C(N)=O)nc1", "enthalpy_above_the_lowest_of_these_kj_per_mol": 65}
{"isomer": "C#Cc1nccc(C(N)=O)n1", "enthalpy_above_the_lowest_of_these_kj_per_mol": 54}
{"isomer": "CC(=O)c1nccc(C#N)n1", "enthalpy_above_the_lowest_of_these_kj_per_mol": 5}
{"isomer": "CC(=O)c1cnc(C#N)nc1", "enthalpy_above_the_lowest_of_these_kj_per_mol": 2}
{"isomer": "CC(=O)c1ncc(C#N)cn1", "enthalpy_above_the_lowest_of_these_kj_per_mol": 0}

**C17H29N2OPSi (±1.3 kJ/mol)**

{"isomer": "COc1cc([Si](C)(C)C)c(P(C)C)cc1/C=N\\[C@@H]1CCCN1", "enthalpy_above_the_lowest_of_these_kj_per_mol": 17}
{"isomer": "COc1cc([Si](C)(C)C)c(P(C)C)cc1/C=N/[C@@H]1CCCN1", "enthalpy_above_the_lowest_of_these_kj_per_mol": 0}

**C15H17N3O4S2 (±4 kJ/mol)**

{"isomer": "O=S(=O)(Nc1cccnc1)[C@@H]1OCS[C@H]1Cc1ncccc1CO", "enthalpy_above_the_lowest_of_these_kj_per_mol": 79}
{"isomer": "CC(C)c1cnc(OC=O)c(SCNS(=O)(=O)c2ccccc2)n1", "enthalpy_above_the_lowest_of_these_kj_per_mol": 0}

**C10H17N3O4S (±1.2 kJ/mol)**

{"isomer": "CC(C)[C@@]1([N+](=O)[O-])C[C@H](S(N)(=O)=O)CC[C@H]1C#N", "enthalpy_above_the_lowest_of_these_kj_per_mol": 20}
{"isomer": "CC(C)[C@@]1([N+](=O)[O-])C[C@H](S(N)(=O)=O)CC[C@@H]1C#N", "enthalpy_above_the_lowest_of_these_kj_per_mol": 11}
{"isomer": "CC(C)[C@@]1([N+](=O)[O-])C[C@@H](S(N)(=O)=O)CC[C@@H]1C#N", "enthalpy_above_the_lowest_of_these_kj_per_mol": 8}
{"isomer": "CC(C)[C@@]1([N+](=O)[O-])C[C@@H](S(N)(=O)=O)CC[C@H]1C#N", "enthalpy_above_the_lowest_of_these_kj_per_mol": 0}

**C12H15NO4 (±1.1 kJ/mol)**

{"isomer": "COC(=O)C/C(=N/COc1ccccc1)OC", "enthalpy_above_the_lowest_of_these_kj_per_mol": 26}
{"isomer": "COC(=O)C/C(=N\\COc1ccccc1)OC", "enthalpy_above_the_lowest_of_these_kj_per_mol": 0}

**C10H17N3 (±2 kJ/mol)**

{"isomer": "CN(C)C[C@@H](CN)c1ccncc1", "enthalpy_above_the_lowest_of_these_kj_per_mol": 85}
{"isomer": "CN(C)CNc1cccc(CN)c1", "enthalpy_above_the_lowest_of_these_kj_per_mol": 78}
{"isomer": "CN(C)c1cccc(NCCN)c1", "enthalpy_above_the_lowest_of_these_kj_per_mol": 73}
{"isomer": "CN(C)c1cnc(C(C)(C)C)nc1", "enthalpy_above_the_lowest_of_these_kj_per_mol": 49}
{"isomer": "CN(C)c1cnc(C(C)(C)C)cn1", "enthalpy_above_the_lowest_of_these_kj_per_mol": 40}
{"isomer": "NCC(CN)Cc1ccc(N)cc1", "enthalpy_above_the_lowest_of_these_kj_per_mol": 13}
{"isomer": "CN(C)c1ncc(C(C)(C)C)cn1", "enthalpy_above_the_lowest_of_these_kj_per_mol": 12}
{"isomer": "CN(C)c1ccnc(C(C)(C)C)n1", "enthalpy_above_the_lowest_of_these_kj_per_mol": 0}